# Reaction energies (calculated, isolated molecules, 298.15 K, machine-learned potential, ±0.6 kcal/mol)

reaction	type	reaction enthalpy (kcal/mol)
Cc1nc(N)c(Cl)o1 + Cl ⇌ Cc1nc(N)co1 + ClCl	reverse of the chlorination of the aromatic ring	26.2
Cc1nc(N)c([N+](=O)[O-])o1 + O ⇌ Cc1nc(N)co1 + O[N+](=O)[O-]	reverse of the nitration of the aromatic ring with nitric acid	31.5